**Conformers (computed, isolated molecules, atoms numbered as in the SMILES, hydrogens last, machine-learned potential, ±0.4 kJ/mol)**

CO[C@]1(C(N)=O)CO[C@](C)(C(=O)Oc2nncn2B(O)O)O1

{"conformer": "1", "shape": "C1-O2-C3-C4 -174°; O2-C3-C4-N5 13°; C3-C4-N5-H26 -2°; O8-C9-C11-O12 -120°; C9-C11-O13-C14 -171°; hydrogen bond O20-H···O8 2.02 Å", "energy_above_the_lowest_kj_per_mol": 0.00}
{"conformer": "2", "shape": "C1-O2-C3-C4 56°; O2-C3-C4-N5 57°; C3-C4-N5-H26 8°; O8-C9-C11-O12 142°; C9-C11-O13-C14 -172°; hydrogen bond O21-H···O2 1.86 Å", "energy_above_the_lowest_kj_per_mol": 7.23}
{"conformer": "3", "shape": "C1-O2-C3-C4 -171°; O2-C3-C4-N5 12°; C3-C4-N5-H26 -1°; O8-C9-C11-O12 17°; C9-C11-O13-C14 177°", "energy_above_the_lowest_kj_per_mol": 10.36}
{"conformer": "4", "shape": "C1-O2-C3-C4 64°; O2-C3-C4-N5 45°; C3-C4-N5-H26 173°; O8-C9-C11-O12 7°; C9-C11-O13-C14 176°", "energy_above_the_lowest_kj_per_mol": 15.73}

CO[C@]1(C(N)=O)CO[C@@](C)(C(=O)Oc2nncn2B(O)O)O1

{"conformer": "1", "shape": "C1-O2-C3-C4 -80°; O2-C3-C4-N5 -17°; C3-C4-N5-H26 -176°; O8-C9-C11-O12 -30°; C9-C11-O13-C14 166°; hydrogen bond O21-H···O6 1.79 Å", "energy_above_the_lowest_kj_per_mol": 0.00}
{"conformer": "2", "shape": "C1-O2-C3-C4 -73°; O2-C3-C4-N5 -35°; C3-C4-N5-H26 10°; O8-C9-C11-O12 28°; C9-C11-O13-C14 -174°; hydrogen bond O20-H···O6 1.74 Å", "energy_above_the_lowest_kj_per_mol": 0.77}
{"conformer": "3", "shape": "C1-O2-C3-C4 -59°; O2-C3-C4-N5 144°; C3-C4-N5-H26 2°; O8-C9-C11-O12 -128°; C9-C11-O13-C14 164°", "energy_above_the_lowest_kj_per_mol": 15.94}